Bond dissociation enthalpy by substituent (calculated, gas phase, 298.15 K, machine-learned potential, ±2 kJ/mol)

substituent,molecule,product,bond dissociation enthalpy (kJ/mol)
dimethylamino,CN(C)c1cccnc1,CN(C)c1c[c]cnc1 + [H],470
methoxy,COc1cccnc1,COc1c[c]cnc1 + [H],471
tert-butyl,CC(C)(C)c1cccnc1,CC(C)(C)c1c[c]cnc1 + [H],472
amino,Nc1cccnc1,Nc1c[c]cnc1 + [H],472
methyl,Cc1cccnc1,Cc1c[c]cnc1 + [H],472
isopropyl,CC(C)c1cccnc1,CC(C)c1c[c]cnc1 + [H],472
aminomethyl,NCc1cccnc1,NCc1c[c]cnc1 + [H],472
ethyl,CCc1cccnc1,CCc1c[c]cnc1 + [H],472
cyclopropyl,c1cncc(C2CC2)c1,[c]1cncc(C2CC2)c1 + [H],472
benzyl,c1ccc(Cc2cccnc2)cc1,[c]1cncc(Cc2ccccc2)c1 + [H],472
methylthio,CSc1cccnc1,CSc1c[c]cnc1 + [H],472
hydroxy,Oc1cccnc1,Oc1c[c]cnc1 + [H],473
phenyl,c1ccc(-c2cccnc2)cc1,[c]1cncc(-c2ccccc2)c1 + [H],473
acetamido,CC(=O)Nc1cccnc1,CC(=O)Nc1c[c]cnc1 + [H],473
vinyl,C=Cc1cccnc1,C=Cc1c[c]cnc1 + [H],473
hydroxymethyl,OCc1cccnc1,OCc1c[c]cnc1 + [H],473
H,c1ccncc1,[c]1cccnc1 + [H],473
bromo,Brc1cccnc1,Brc1c[c]cnc1 + [H],473
mercapto,Sc1cccnc1,Sc1c[c]cnc1 + [H],473
fluoro,Fc1cccnc1,Fc1c[c]cnc1 + [H],473
acetoxy,CC(=O)Oc1cccnc1,CC(=O)Oc1c[c]cnc1 + [H],473
chloro,Clc1cccnc1,Clc1c[c]cnc1 + [H],474
acetyl,CC(=O)c1cccnc1,CC(=O)c1c[c]cnc1 + [H],474
ethynyl,C#Cc1cccnc1,C#Cc1c[c]cnc1 + [H],474
carbamoyl,NC(=O)c1cccnc1,NC(=O)c1c[c]cnc1 + [H],475
formyl,O=Cc1cccnc1,O=Cc1c[c]cnc1 + [H],475
methoxycarbonyl,COC(=O)c1cccnc1,COC(=O)c1c[c]cnc1 + [H],475
carboxy,O=C(O)c1cccnc1,O=C(O)c1c[c]cnc1 + [H],475
methylsulfonyl,CS(=O)(=O)c1cccnc1,CS(=O)(=O)c1c[c]cnc1 + [H],476
trifluoromethyl,FC(F)(F)c1cccnc1,FC(F)(F)c1c[c]cnc1 + [H],476
cyano,N#Cc1cccnc1,N#Cc1c[c]cnc1 + [H],477
nitro,O=[N+]([O-])c1cccnc1,O=[N+]([O-])c1c[c]cnc1 + [H],477